**Effects of one substituent, computed (gas phase, 298.15 K, from a machine-learned potential, ±2 kJ/mol)**

Bond dissociation enthalpy:

| substituent | molecule | product | bond dissociation enthalpy (kJ/mol) |
| --- | --- | --- | --- |
| amino | C=CCOc1cccc(N)c1 | [CH2]C=C + Nc1cccc([O])c1 | 213.2 |
| ethyl | C=CCOc1cccc(CC)c1 | [CH2]C=C + CCc1cccc([O])c1 | 214.1 |
| nitro | C=CCOc1cccc([N+](=O)[O-])c1 | [CH2]C=C + [O]c1cccc([N+](=O)[O-])c1 | 229.4 |
| carboxy | C=CCOc1cccc(C(=O)O)c1 | [CH2]C=C + [O]c1cccc(C(=O)O)c1 | 223.3 |
| hydroxy | C=CCOc1cccc(O)c1 | [CH2]C=C + [O]c1cccc(O)c1 | 213.5 |
| methoxycarbonyl | C=CCOc1cccc(C(=O)OC)c1 | [CH2]C=C + COC(=O)c1cccc([O])c1 | 222.3 |
| formyl | C=CCOc1cccc(C=O)c1 | [CH2]C=C + [O]c1cccc(C=O)c1 | 224.2 |
| methyl | C=CCOc1cccc(C)c1 | [CH2]C=C + Cc1cccc([O])c1 | 213.6 |
| methoxy | C=CCOc1cccc(OC)c1 | [CH2]C=C + COc1cccc([O])c1 | 210.7 |
| benzyl | C=CCOc1cccc(Cc2ccccc2)c1 | [CH2]C=C + [O]c1cccc(Cc2ccccc2)c1 | 217.3 |
| acetoxy | C=CCOc1cccc(OC(C)=O)c1 | [CH2]C=C + CC(=O)Oc1cccc([O])c1 | 217.3 |
| aminomethyl | C=CCOc1cccc(CN)c1 | [CH2]C=C + NCc1cccc([O])c1 | 212.7 |
| bromo | C=CCOc1cccc(Br)c1 | [CH2]C=C + [O]c1cccc(Br)c1 | 220.5 |
| chloro | C=CCOc1cccc(Cl)c1 | [CH2]C=C + [O]c1cccc(Cl)c1 | 220.4 |
| cyano | C=CCOc1cccc(C#N)c1 | [CH2]C=C + N#Cc1cccc([O])c1 | 228.0 |
| H | C=CCOc1ccccc1 | [CH2]C=C + [O]c1ccccc1 | 215.6 |
| phenyl | C=CCOc1cccc(-c2ccccc2)c1 | [CH2]C=C + [O]c1cccc(-c2ccccc2)c1 | 216.8 |
| carbamoyl | C=CCOc1cccc(C(N)=O)c1 | [CH2]C=C + NC(=O)c1cccc([O])c1 | 220.8 |
| methylthio | C=CCOc1cccc(SC)c1 | [CH2]C=C + CSc1cccc([O])c1 | 213.1 |
| acetyl | C=CCOc1cccc(C(C)=O)c1 | [CH2]C=C + CC(=O)c1cccc([O])c1 | 221.4 |
| acetamido | C=CCOc1cccc(NC(C)=O)c1 | [CH2]C=C + CC(=O)Nc1cccc([O])c1 | 219.1 |
| dimethylamino | C=CCOc1cccc(N(C)C)c1 | [CH2]C=C + CN(C)c1cccc([O])c1 | 212.7 |
| hydroxymethyl | C=CCOc1cccc(CO)c1 | [CH2]C=C + [O]c1cccc(CO)c1 | 216.6 |
| ethynyl | C#Cc1cccc(OCC=C)c1 | C#Cc1cccc([O])c1 + [CH2]C=C | 220.3 |
| vinyl | C=CCOc1cccc(C=C)c1 | [CH2]C=C + C=Cc1cccc([O])c1 | 218.0 |
| mercapto | C=CCOc1cccc(S)c1 | [CH2]C=C + [O]c1cccc(S)c1 | 216.8 |
| isopropyl | C=CCOc1cccc(C(C)C)c1 | [CH2]C=C + CC(C)c1cccc([O])c1 | 214.1 |
| cyclopropyl | C=CCOc1cccc(C2CC2)c1 | [CH2]C=C + [O]c1cccc(C2CC2)c1 | 214.9 |
| trifluoromethyl | C=CCOc1cccc(C(F)(F)F)c1 | [CH2]C=C + [O]c1cccc(C(F)(F)F)c1 | 224.1 |
| fluoro | C=CCOc1cccc(F)c1 | [CH2]C=C + [O]c1cccc(F)c1 | 219.4 |
| methylsulfonyl | C=CCOc1cccc(S(C)(=O)=O)c1 | [CH2]C=C + CS(=O)(=O)c1cccc([O])c1 | 228.5 |
| tert-butyl | C=CCOc1cccc(C(C)(C)C)c1 | [CH2]C=C + CC(C)(C)c1cccc([O])c1 | 213.4 |

Deprotonation enthalpy:

| substituent | molecule | product | deprotonation enthalpy (kJ/mol) |
| --- | --- | --- | --- |
| ethynyl | C#CCC(C)OC(=O)CB(O)O | C#CCC(C)OC(=O)[CH-]B(O)O | 1463.5 |
| mercapto | CC(CS)OC(=O)CB(O)O | CC(CS)OC(=O)[CH-]B(O)O | 1446.4 |
| H | CC(C)OC(=O)CB(O)O | CC(C)OC(=O)[CH-]B(O)O | 1466.0 |
| cyclobutyl | CC(CC1CCC1)OC(=O)CB(O)O | CC(CC1CCC1)OC(=O)[CH-]B(O)O | 1464.3 |
| acetamido | CC(=O)NCC(C)OC(=O)CB(O)O | CC(=O)NCC(C)OC(=O)[CH-]B(O)O | 1433.0 |
| chloromethyl | CC(CCCl)OC(=O)CB(O)O | CC(CCCl)OC(=O)[CH-]B(O)O | 1442.9 |
| phenoxy | CC(COc1ccccc1)OC(=O)CB(O)O | CC(COc1ccccc1)OC(=O)[CH-]B(O)O | 1450.9 |
| dimethylamino | CC(CN(C)C)OC(=O)CB(O)O | CC(CN(C)C)OC(=O)[CH-]B(O)O | 1463.7 |

Hydration of the carbonyl group with O:

| substituent | molecule | product | reaction enthalpy (kJ/mol) |
| --- | --- | --- | --- |
| chloromethyl | O=C(CCl)CB(O)O | OB(O)CC(O)(O)CCl | -30.6 |
| cyanomethyl | N#CCC(=O)CB(O)O | N#CCC(O)(O)CB(O)O | -29.6 |
| methyl | CC(=O)CB(O)O | CC(O)(O)CB(O)O | -15.4 |
| 4-nitrophenyl | O=C(CB(O)O)c1ccc([N+](=O)[O-])cc1 | O=[N+]([O-])c1ccc(C(O)(O)CB(O)O)cc1 | -10.1 |
| 2-hydroxyethyl | O=C(CCO)CB(O)O | OCCC(O)(O)CB(O)O | -17.2 |
| carboxymethyl | O=C(O)CC(=O)CB(O)O | O=C(O)CC(O)(O)CB(O)O | -35.1 |
| vinyl | C=CC(=O)CB(O)O | C=CC(O)(O)CB(O)O | -6.5 |
| H | O=CCB(O)O | OB(O)CC(O)O | -25.0 |